# Vibrations, computed (isolated molecules, harmonic)

## C#CCC/C(=N\C[S@](C)=O)OC, C8H13NO2S

Vibrational wavenumbers, cm⁻¹: 26, 49, 60, 85, 98, 142, 154, 195, 198, 218, 271, 285, 303, 337, 349, 379, 462, 506, 521, 627, 642, 651, 656, 689, 700, 787, 840, 901, 950, 956, 984, 1001, 1044, 1086, 1105, 1125, 1184, 1200, 1225, 1236, 1245, 1277, 1327, 1330, 1354, 1384, 1454, 1464, 1474, 1479, 1487, 1491, 1507, 1511, 1714, 2174, 3040, 3050, 3057, 3061, 3093, 3098, 3106, 3135, 3154, 3166, 3169, 3170, 3464
Zero-point energy: 5.496 eV
Entropy at 298.15 K (vibrations below 60 cm^-1 counted as 60): 498.3 J/(mol K)
Rotational constants (GHz): 1.074, 0.562, 0.465

## C#CCC/C(=N/C[N+](=O)[O-])OC, C7H10N2O3

Vibrational wavenumbers, cm⁻¹: 28, 47, 50, 74, 99, 124, 141, 195, 205, 247, 315, 333, 346, 446, 474, 541, 573, 586, 646, 655, 658, 758, 794, 829, 904, 966, 1037, 1050, 1079, 1123, 1170, 1178, 1189, 1201, 1252, 1282, 1324, 1325, 1355, 1403, 1426, 1469, 1483, 1488, 1495, 1512, 1514, 1623, 1722, 2177, 3046, 3054, 3078, 3086, 3089, 3123, 3134, 3159, 3172, 3464
Zero-point energy: 4.669 eV
Entropy at 298.15 K (vibrations below 60 cm^-1 counted as 60): 480.4 J/(mol K)
Rotational constants (GHz): 1.864, 0.450, 0.400

## C#CCC/C(=N\C[N+](=O)[O-])OC, C7H10N2O3

Vibrational wavenumbers, cm⁻¹: 30, 37, 65, 72, 101, 148, 158, 201, 240, 283, 319, 339, 359, 448, 503, 522, 572, 635, 648, 661, 699, 740, 808, 843, 904, 951, 990, 1044, 1076, 1091, 1155, 1185, 1202, 1239, 1244, 1262, 1336, 1348, 1358, 1389, 1406, 1480, 1483, 1490, 1492, 1508, 1523, 1620, 1720, 2176, 3062, 3063, 3064, 3088, 3108, 3148, 3151, 3165, 3177, 3461
Zero-point energy: 4.686 eV
Entropy at 298.15 K (vibrations below 60 cm^-1 counted as 60): 473.2 J/(mol K)
Rotational constants (GHz): 1.094, 0.694, 0.528

## C#CCC/C(=N\Cc1ccc(N)cc1)OC, C13H16N2O

Vibrational wavenumbers, cm⁻¹: 24, 33, 51, 60, 94, 119, 142, 163, 192, 199, 260, 273, 279, 303, 333, 343, 386, 403, 414, 459, 483, 505, 568, 629, 639, 646, 648, 657, 699, 729, 772, 790, 827, 832, 843, 860, 948, 967, 974, 999, 1004, 1034, 1043, 1088, 1094, 1100, 1143, 1185, 1195, 1197, 1223, 1228, 1248, 1284, 1304, 1309, 1332, 1347, 1354, 1367, 1381, 1470, 1476, 1484, 1489, 1494, 1509, 1520, 1558, 1632, 1657, 1675, 1724, 2174, 3020, 3052, 3055, 3075, 3080, 3098, 3133, 3140, 3164, 3166, 3168, 3182, 3188, 3464, 3567, 3670
Zero-point energy: 7.259 eV
Entropy at 298.15 K (vibrations below 60 cm^-1 counted as 60): 536.3 J/(mol K)
Rotational constants (GHz): 0.673, 0.379, 0.290

## C#CCC/C(=N/Cc1ccccc1)OC, C13H15NO

Vibrational wavenumbers, cm⁻¹: 12, 22, 51, 57, 68, 109, 116, 184, 200, 202, 214, 234, 305, 339, 376, 411, 463, 469, 542, 568, 585, 627, 642, 652, 658, 707, 740, 792, 828, 860, 862, 914, 966, 989, 993, 1006, 1018, 1039, 1049, 1066, 1089, 1106, 1129, 1171, 1177, 1178, 1194, 1196, 1226, 1247, 1259, 1313, 1322, 1324, 1348, 1390, 1415, 1469, 1473, 1484, 1486, 1488, 1514, 1514, 1533, 1633, 1656, 1743, 2176, 3007, 3042, 3043, 3049, 3075, 3082, 3119, 3122, 3161, 3162, 3179, 3189, 3203, 3212, 3464
Zero-point energy: 6.775 eV
Entropy at 298.15 K (vibrations below 60 cm^-1 counted as 60): 526.1 J/(mol K)
Rotational constants (GHz): 0.951, 0.275, 0.215